Geometry (computed, gas phase, Å, at the energy minimum):

**C(=N\C1CCCCC1)/[C@]12NCNC[C@@H]1CCCO2, C14H25N3O**

43
C(=N\C1CCCCC1)/[C@]12NCNC[C@@H]1CCCO2 C14H25N3O
C 0.12 2.83 0.79
H -2.09 -0.14 3.74
H 1.51 -0.18 -2.53
C -1.78 1.28 0.19
C -1.09 2.07 1.31
H -0.85 4.38 -0.08
C -2.21 0.59 2.94
C 1.90 -0.88 -1.78
C 3.08 -3.06 -1.40
H 0.44 -2.64 0.80
C 2.58 -2.07 -2.44
H 1.21 -4.06 -1.08
N 0.21 -0.17 -0.18
H -0.11 2.15 -1.76
H 2.32 -4.20 0.27
H 1.86 -2.57 -3.10
C 0.76 -1.33 -0.87
C 1.27 -2.32 0.17
H -2.87 1.39 3.31
N -2.07 2.20 -0.89
C 1.95 -3.51 -0.49
H -0.01 -1.82 -1.48
H -0.15 0.40 2.29
H 3.40 -1.72 -3.07
H -1.65 -0.54 -1.02
H 1.98 -1.80 0.82
C -1.02 0.09 -0.37
H 0.52 3.47 1.57
H -1.16 3.51 -2.22
C -0.87 1.19 2.53
H 3.86 -2.59 -0.80
H -0.45 1.78 3.34
H -2.56 1.71 -1.63
O -3.03 0.79 0.64
H -1.85 2.82 1.57
C -2.89 -0.09 1.76
H 2.62 -0.32 -1.18
H 0.91 2.13 0.50
H -2.32 -0.98 1.47
N -0.21 3.66 -0.37
H 3.54 -3.92 -1.89
C -0.86 2.87 -1.39
H -3.90 -0.40 2.01

Rotational constants (GHz): 0.680, 0.259, 0.221

**COc1ccc([C@H]2C=C(CC#N)C2)cc1, C13H13NO**

28
COc1ccc([C@H]2C=C(CC#N)C2)cc1 C13H13NO
C 1.14 -2.25 -0.99
C -0.44 1.22 -1.13
H -2.80 1.24 -0.86
H 2.94 -4.25 -0.36
H -1.84 4.84 0.17
H -3.13 3.74 0.66
C 0.05 -0.11 -0.62
C -2.05 3.88 0.65
C 0.98 -2.57 0.35
C 0.35 -1.67 1.21
H 0.23 -1.94 2.25
C -0.11 -0.45 0.73
H 0.70 2.28 0.48
N -1.17 4.01 3.12
C 2.02 -4.67 0.07
H -0.27 1.28 -2.21
C -1.82 1.67 -0.71
C 0.67 -1.02 -1.46
H 0.58 3.24 -1.01
H -0.59 0.23 1.41
C -1.38 2.77 -0.08
H 1.36 -4.99 -0.73
C -1.57 3.97 2.04
C 0.08 2.50 -0.38
H 2.27 -5.52 0.69
H 0.80 -0.77 -2.51
O 1.39 -3.74 0.92
H 1.62 -2.93 -1.68

Rotational constants (GHz): 1.538, 0.256, 0.230